# Proton affinities of CN(C)C1CCO1 (computed, gas phase, 298.15 K, machine-learned potential, ±0.4 kcal/mol)

| ion formed | atom | proton affinity (kcal/mol) |
| --- | --- | --- |
| C[NH+](C)C1CCO1 | N | 226.2 |